# Reaction enthalpies from bond strengths, calculated (isolated molecules, 298.15 K, bond dissociation enthalpies in kJ/mol, ±2 kJ/mol)

NCNCc1ccccc1 + F -> NF + CNCc1ccccc1; broken N-C in NCNCc1ccccc1 337.8, F-H in F 570.3; formed N-F in NF 291.8, C-H in CNCc1ccccc1 387.6; ΔH 908.1 - 679.4 = 228.7 kJ/mol